## Electron affinities of radicals, calculated (gas phase, 298.15 K, from a machine-learned potential, ±0.02 eV)

{"radical": "CCOc1cnc(O)c(F)c1[NH]", "anion": "CCOc1cnc(O)c(F)c1[NH-]", "electron_affinity_ev": 2.370}
{"radical": "[O]CC=CCC(F)(F)F", "anion": "[O-]CC=CCC(F)(F)F", "electron_affinity_ev": 2.391}
{"radical": "CC(C)(C)C(Br)C[O]", "anion": "CC(C)(C)C(Br)C[O-]", "electron_affinity_ev": 2.431}
{"radical": "CCOc1cnc([O])c(F)c1N", "anion": "CCOc1cnc([O-])c(F)c1N", "electron_affinity_ev": 2.513}
{"radical": "[O]CC(=C=O)c1ccncc1", "anion": "O=C=C(C[O-])c1ccncc1", "electron_affinity_ev": 2.850}
{"radical": "[NH]C(=O)c1cocc1C(F)(F)F", "anion": "[NH-]C(=O)c1cocc1C(F)(F)F", "electron_affinity_ev": 3.270}